Calculated bond lengths and angles (gas phase, atoms numbered as in the SMILES, hydrogens last)

C1CC[C@H]2S[C@H]3CCNC[C@@H]3CC[C@H]2C1

| bond | length (Å) |
| --- | --- |
| C1-C2 | 1.524 |
| C2-C3 | 1.524 |
| C3-C4 | 1.530 |
| C4-S5 | 1.824 |
| S5-C6 | 1.815 |
| C6-C7 | 1.524 |
| C7-C8 | 1.529 |
| C8-N9 | 1.457 |
| N9-C10 | 1.457 |
| C10-C11 | 1.534 |
| C11-C12 | 1.535 |
| C12-C13 | 1.535 |
| C13-C14 | 1.537 |
| C14-C15 | 1.528 |
| C15-C1 | 1.525 |
| C14-C4 | 1.532 |
| C11-C6 | 1.526 |

| angle | value (degrees) |
| --- | --- |
| C2-C1-C15 | 110.6 |
| C1-C2-C3 | 110.4 |
| C2-C3-C4 | 112.5 |
| C3-C4-S5 | 108.8 |
| C3-C4-C14 | 110.7 |
| S5-C4-C14 | 114.5 |
| C4-S5-C6 | 98.9 |
| S5-C6-C7 | 110.8 |
| S5-C6-C11 | 113.5 |
| C7-C6-C11 | 110.1 |
| C6-C7-C8 | 109.6 |
| C7-C8-N9 | 114.2 |
| C8-N9-C10 | 111.8 |
| N9-C10-C11 | 114.3 |

C1CC[C@H]2S[C@H]3CCO[C@H]3C[C@@H]2C1

| bond | length (Å) |
| --- | --- |
| C1-C2 | 1.524 |
| C2-C3 | 1.525 |
| C3-C4 | 1.526 |
| C4-S5 | 1.812 |
| S5-C6 | 1.811 |
| C6-C7 | 1.527 |
| C7-C8 | 1.531 |
| C8-O9 | 1.430 |
| O9-C10 | 1.422 |
| C10-C11 | 1.513 |
| C11-C12 | 1.522 |
| C12-C13 | 1.529 |
| C13-C1 | 1.523 |
| C12-C4 | 1.526 |
| C10-C6 | 1.525 |

| angle | value (degrees) |
| --- | --- |
| C2-C1-C13 | 110.6 |
| C1-C2-C3 | 110.6 |
| C2-C3-C4 | 111.0 |
| C3-C4-S5 | 107.0 |
| C3-C4-C12 | 112.0 |
| S5-C4-C12 | 111.5 |
| C4-S5-C6 | 101.6 |
| S5-C6-C7 | 107.7 |
| S5-C6-C10 | 114.0 |
| C7-C6-C10 | 100.2 |
| C6-C7-C8 | 102.3 |
| C7-C8-O9 | 106.5 |
| C8-O9-C10 | 109.4 |
| O9-C10-C11 | 109.8 |